**Computed deprotonation enthalpies (isolated molecules, 298.15 K, ±0.5 kcal/mol)**

**CN(C)CS(=O)(=O)NCCl**

{"ion_formed": "CN(C)[CH-]S(=O)(=O)NCCl", "atom": "C", "deprotonation_enthalpy_kcal_per_mol": 361.9}

**CN(C)CS(=O)(=O)NCF**

{"ion_formed": "CN(C)CS(=O)(=O)[N-]CF", "atom": "N", "deprotonation_enthalpy_kcal_per_mol": 338.0}
{"ion_formed": "CN(C)[CH-]S(=O)(=O)NCF", "atom": "C", "deprotonation_enthalpy_kcal_per_mol": 366.7}